**Enthalpies of isomers of C5H10O4S (computed, isolated molecules, 298.15 K, ±1.9 kJ/mol)**

isomer,relative enthalpy (kJ/mol)
CS(=O)(=O)C[C@@H](O)CC=O,100
O=C(O)CC[C@@H](O)[C@H](O)S,0
CO[C@@H](O)C(=O)OCSC,99